**Calculated isomers (gas phase, 298.15 K)**

C5H11NO2S (±0.4 kcal/mol):

| isomer | relative enthalpy (kcal/mol) |
| --- | --- |
| CN(CS)C(=O)CCO | 0.0 |
| CSCC(=O)N(C)CO | 0.1 |
| CN(CCO)C(=O)CS | 3.9 |
| CC(=O)N(C)C[S@](C)=O | 13.4 |
| COCC(=O)N(C)CS | 14.6 |
| CC/C=N/CS(C)(=O)=O | 19.9 |
| CN(C)/C=C/S(C)(=O)=O | 26.5 |
| COC/C=N/C[S@](C)=O | 47.3 |

C9H18NO2PS (±0.2 kcal/mol):

| isomer | relative enthalpy (kcal/mol) |
| --- | --- |
| CC(=O)N[C@H]1C[C@@H]([P@](C)CS)CCO1 | 0.0 |
| CC(=O)N[C@H]1C[C@@H]([P@@](C)CS)CCO1 | 0.8 |
| CC(=O)N[C@H]1C[C@H]([P@](C)CS)CCO1 | 1.1 |
| CC(=O)N[C@H]1C[C@H]([P@@](C)CS)CCO1 | 2.0 |

C12H15N5O (±0.8 kcal/mol):

| isomer | relative enthalpy (kcal/mol) |
| --- | --- |
| Cc1nc(CCCc2nnc[nH]2)ccc1/C=N/O | 0.0 |
| c1coc(/N=N/[C@H]2CCCN2Cc2cnc[nH]2)c1 | 17.9 |
| ONC1(NCc2ncnc3cnccc23)CCC1 | 20.9 |